**Electron affinities of radicals (computed, gas phase, 298.15 K, machine-learned potential, ±0.5 kcal/mol)**

radical: anion; electron affinity (kcal/mol)
C=C([CH]C#N)C=CF: C=C(C=CF)[CH-]C#N; 46.7